Conformers of COCNc1cccc(C(=O)O)c1 (computed, isolated molecules, atoms numbered as in the SMILES, hydrogens last, machine-learned potential, ±0.1 kcal/mol)

conformer: shape | energy above the lowest (kcal/mol)
- 1: C1-O2-C3-N4 62°; O2-C3-N4-C5 60°; C3-N4-C5-C6 9°; C8-C9-C10-O11 -178°; C9-C10-O12-H23 -180° | 0.00
- 2: C1-O2-C3-N4 -64°; O2-C3-N4-C5 -81°; C3-N4-C5-C6 22°; C8-C9-C10-O11 -179°; C9-C10-O12-H23 180° | 0.01
- 3: C1-O2-C3-N4 -63°; O2-C3-N4-C5 -59°; C3-N4-C5-C6 -9°; C8-C9-C10-O11 -1°; C9-C10-O12-H23 180° | 0.27
- 4: C1-O2-C3-N4 -64°; O2-C3-N4-C5 -81°; C3-N4-C5-C6 22°; C8-C9-C10-O11 1°; C9-C10-O12-H23 -180° | 0.29
- 5: C1-O2-C3-N4 62°; O2-C3-N4-C5 59°; C3-N4-C5-C6 -172°; C8-C9-C10-O11 0°; C9-C10-O12-H23 -180° | 0.46